Geometry (calculated, gas phase, Å, at the energy minimum):

19
C7H9ClO2
H 1.5490 -1.0595 0.4222
H -0.7513 0.2526 -3.3910
C 0.7131 1.3400 -0.8252
C 0.7026 -0.5387 0.8510
H -0.9039 0.7862 0.4028
H -1.6396 -0.9828 -1.1030
C -0.6875 -0.5044 -1.3059
H 0.0259 -1.2547 -1.6517
C -0.7940 0.5831 -2.3611
H 0.3923 0.9052 2.4957
H -1.0770 -1.0866 2.0574
H 1.8201 -0.1950 2.7330
O 0.2838 1.4537 -2.1298
Cl -2.3432 1.4782 -2.1948
C -0.0075 -1.2231 1.9863
C 0.8700 -0.0311 2.2501
O 1.6016 2.0085 -0.4024
C -0.1019 0.2627 -0.1267
H 0.3475 -2.1943 2.2930
SMILES: O=C1O[C@H](Cl)C[C@H]1C1CC1